## Computed reaction energies (gas phase, 298.15 K, from a machine-learned potential, ±0.02 eV)

reaction	type	ΔH (eV)	ΔG (eV)
O=CC1CNC1 + CO = COC(O)C1CNC1	addition of methanol to the carbonyl group	-0.622	-0.030
O=CC1CNC1 + OO = O=C(O)C1CNC1 + O	oxidation of the C(=O)-H group with hydrogen peroxide	-3.825	-3.721
O=CC1CNC1 + [H][H] = OCC1CNC1	hydrogenation of the C=O bond	-0.824	-0.414
O=CC1CNC1 + C#N = N#CC(O)C1CNC1	addition of hydrogen cyanide to the carbonyl group	-0.590	-0.112
O=C(CCF)ON=CO + ClCl = O=C(ON=CO)C(Cl)CF + Cl	chlorination of a saturated carbon	-1.003	-0.971
O=C(CCF)ON=CO + [H][H] = O=C(CCF)ONCO	hydrogenation of the C=N bond	-0.605	-0.210
O=C(CCF)ON=CO + C = CC(=O)ON=CO + CCF	exchange of groups with methane	0.041	-0.050
O=C(CCF)ON=CO + C = CCC(=O)ON=CO + CF	exchange of groups with methane	0.246	0.175